Computed conformers (gas phase, atoms numbered as in the SMILES, hydrogens last, machine-learned potential, ±0.1 kcal/mol)

C=CCCCC(C)(C)C:

conformer	shape	relative energy (kcal/mol)
1	C1-C2-C3-C4 117°; C2-C3-C4-C5 179°; C3-C4-C5-C6 180°; C4-C5-C6-C7 -60°	0.00
2	C1-C2-C3-C4 120°; C2-C3-C4-C5 -66°; C3-C4-C5-C6 -178°; C4-C5-C6-C7 -60°	0.11
3	C1-C2-C3-C4 0°; C2-C3-C4-C5 180°; C3-C4-C5-C6 180°; C4-C5-C6-C7 180°	0.22
4	C1-C2-C3-C4 -113°; C2-C3-C4-C5 -65°; C3-C4-C5-C6 -176°; C4-C5-C6-C7 -60°	0.66
5	C1-C2-C3-C4 9°; C2-C3-C4-C5 73°; C3-C4-C5-C6 -172°; C4-C5-C6-C7 65°	0.88

S[C@H]1C=C(c2ccccc2)C1:

conformer	shape	relative energy (kcal/mol)
1	H12-S1-C2-C3 -47°; C3-C4-C5-C6 179°	0.00
2	H12-S1-C2-C3 179°; C3-C4-C5-C6 -179°	0.70

CS[C@H]1COC(=O)[C@@H]1OC(F)(F)F:

conformer	shape	relative energy (kcal/mol)
1	C1-S2-C3-C4 165°; C6-C8-O9-C10 107°; C8-O9-C10-F11 -56°	0.00
2	C1-S2-C3-C4 175°; C6-C8-O9-C10 149°; C8-O9-C10-F11 -64°	0.49
3	C1-S2-C3-C4 71°; C6-C8-O9-C10 111°; C8-O9-C10-F11 61°	1.08
4	C1-S2-C3-C4 -54°; C6-C8-O9-C10 150°; C8-O9-C10-F11 -63°	1.29
5	C1-S2-C3-C4 166°; C6-C8-O9-C10 77°; C8-O9-C10-F11 -102°	1.71

COC(=O)C(=O)/C=C/[C@H](O)C1CCC1:

conformer	shape	relative energy (kcal/mol)
1	C1-O2-C3-O4 0°; O2-C3-C5-O6 2°; C3-C5-C7-C8 -178°; C7-C8-C9-O10 4°; C8-C9-O10-H21 -175°	0.00
2	C1-O2-C3-O4 0°; O2-C3-C5-O6 -10°; C3-C5-C7-C8 179°; C7-C8-C9-O10 5°; C8-C9-O10-H21 63°	0.01
3	C1-O2-C3-O4 -1°; O2-C3-C5-O6 -47°; C3-C5-C7-C8 -2°; C7-C8-C9-O10 4°; C8-C9-O10-H21 -175°	0.33
4	C1-O2-C3-O4 1°; O2-C3-C5-O6 46°; C3-C5-C7-C8 2°; C7-C8-C9-O10 9°; C8-C9-O10-H21 65°	0.37
5	C1-O2-C3-O4 0°; O2-C3-C5-O6 -9°; C3-C5-C7-C8 -179°; C7-C8-C9-O10 8°; C8-C9-O10-H21 60°	0.85

CC#CCC[N+](=O)[O-]:

conformer	shape	relative energy (kcal/mol)
1	C3-C4-C5-N6 -62°; C4-C5-N6-O7 129°	0.00
2	C3-C4-C5-N6 180°; C4-C5-N6-O7 88°	0.11

CC[C@]1(/C=N/O)CC[C@H]2CC[C@H]21:

conformer	shape	relative energy (kcal/mol)
1	C1-C2-C3-C4 68°; C2-C3-C4-N5 -124°; C4-N5-O6-H19 180°	0.00
2	C1-C2-C3-C4 -52°; C2-C3-C4-N5 -111°; C4-N5-O6-H19 -180°	1.09
3	C1-C2-C3-C4 -59°; C2-C3-C4-N5 110°; C4-N5-O6-H19 -179°	1.28
4	C1-C2-C3-C4 66°; C2-C3-C4-N5 -122°; C4-N5-O6-H19 180°	2.50
5	C1-C2-C3-C4 63°; C2-C3-C4-N5 -123°; C4-N5-O6-H19 -179°	3.15